Vibrations, computed (isolated molecules, harmonic):

C=CC(C=C)N/C=C/F, C7H10FN

Vibrational wavenumbers, cm⁻¹: 58, 82, 84, 128, 165, 265, 275, 278, 371, 385, 430, 526, 588, 637, 714, 733, 772, 888, 925, 942, 950, 983, 1015, 1021, 1048, 1122, 1165, 1192, 1228, 1296, 1305, 1317, 1320, 1331, 1342, 1455, 1461, 1504, 1687, 1697, 1736, 2970, 3141, 3145, 3157, 3163, 3198, 3237, 3240, 3259, 3577
Zero-point energy: 409.8 kJ/mol
Entropy at 298.15 K (vibrations below 60 cm^-1 counted as 60): 413.5 J/(mol K)
Rotational constants (GHz): 2.538, 0.901, 0.739

C=CC(C=C)N/C=C/SC, C8H13NS

Vibrational wavenumbers, cm⁻¹: 39, 48, 74, 87, 102, 124, 170, 228, 262, 265, 313, 321, 390, 428, 464, 533, 612, 667, 720, 728, 788, 874, 913, 941, 952, 967, 972, 982, 992, 1014, 1019, 1061, 1136, 1190, 1227, 1274, 1295, 1311, 1319, 1332, 1340, 1351, 1455, 1461, 1473, 1490, 1508, 1669, 1688, 1698, 2987, 3042, 3133, 3141, 3142, 3144, 3155, 3160, 3178, 3191, 3238, 3239, 3610
Zero-point energy: 506.2 kJ/mol
Entropy at 298.15 K (vibrations below 60 cm^-1 counted as 60): 467.1 J/(mol K)
Rotational constants (GHz): 2.185, 0.500, 0.442

C=CC(C=C)N/C=C/[SiH3], C7H13NSi

Vibrational wavenumbers, cm⁻¹: 49, 70, 89, 109, 134, 154, 188, 224, 270, 292, 321, 396, 479, 567, 608, 643, 664, 668, 712, 795, 854, 908, 946, 950, 955, 960, 987, 988, 994, 1013, 1021, 1027, 1107, 1139, 1248, 1253, 1310, 1321, 1326, 1363, 1372, 1447, 1452, 1524, 1657, 1689, 1697, 2224, 2232, 2234, 3000, 3149, 3150, 3151, 3156, 3160, 3165, 3245, 3246, 3662
Zero-point energy: 470.8 kJ/mol
Entropy at 298.15 K (vibrations below 60 cm^-1 counted as 60): 445.2 J/(mol K)
Rotational constants (GHz): 3.115, 0.598, 0.541

C=CC(C=C)N/C=C/c1ccc(Cl)cc1, C13H14ClN

Vibrational wavenumbers, cm⁻¹: 30, 33, 53, 73, 106, 109, 138, 166, 215, 256, 278, 307, 308, 352, 384, 410, 415, 443, 492, 518, 570, 600, 643, 659, 709, 716, 730, 800, 833, 850, 868, 912, 946, 954, 959, 961, 976, 994, 1011, 1022, 1027, 1031, 1105, 1120, 1124, 1138, 1199, 1211, 1264, 1297, 1311, 1320, 1323, 1329, 1348, 1360, 1374, 1437, 1448, 1452, 1522, 1532, 1610, 1643, 1688, 1694, 1703, 2999, 3149, 3151, 3160, 3166, 3170, 3176, 3179, 3186, 3208, 3210, 3244, 3245, 3643
Zero-point energy: 617.8 kJ/mol
Entropy at 298.15 K (vibrations below 60 cm^-1 counted as 60): 517.2 J/(mol K)
Rotational constants (GHz): 2.048, 0.167, 0.160

C=CC(C=C)N/C=C/c1ccc(OC)cc1, C14H17NO

Vibrational wavenumbers, cm⁻¹: 29, 37, 51, 72, 99, 109, 111, 138, 186, 225, 256, 265, 277, 298, 330, 382, 397, 419, 424, 451, 497, 525, 535, 582, 630, 650, 663, 708, 727, 792, 805, 821, 850, 873, 913, 944, 945, 953, 956, 972, 994, 1011, 1022, 1027, 1029, 1085, 1104, 1126, 1136, 1183, 1195, 1208, 1214, 1260, 1284, 1306, 1318, 1322, 1332, 1334, 1346, 1358, 1371, 1448, 1450, 1452, 1480, 1506, 1518, 1518, 1553, 1620, 1662, 1687, 1694, 1705, 2999, 3018, 3084, 3146, 3150, 3154, 3158, 3164, 3166, 3171, 3174, 3180, 3203, 3216, 3243, 3244, 3626
Zero-point energy: 728.8 kJ/mol
Entropy at 298.15 K (vibrations below 60 cm^-1 counted as 60): 537.9 J/(mol K)
Rotational constants (GHz): 1.922, 0.173, 0.165

C=CC(C=C)N/C=C\c1ccc(OC)cc1, C14H17NO

Vibrational wavenumbers, cm⁻¹: 25, 31, 50, 69, 80, 97, 121, 149, 165, 214, 251, 278, 291, 302, 328, 368, 421, 424, 437, 490, 520, 524, 565, 641, 646, 662, 688, 726, 746, 758, 819, 835, 839, 860, 902, 945, 948, 963, 965, 982, 984, 1015, 1021, 1030, 1072, 1084, 1129, 1144, 1162, 1183, 1197, 1198, 1213, 1223, 1283, 1290, 1303, 1312, 1320, 1330, 1338, 1349, 1417, 1438, 1457, 1466, 1479, 1497, 1506, 1518, 1556, 1618, 1661, 1690, 1695, 1701, 2984, 3019, 3086, 3143, 3144, 3156, 3156, 3159, 3173, 3177, 3185, 3194, 3204, 3217, 3238, 3239, 3539
Zero-point energy: 729.8 kJ/mol
Entropy at 298.15 K (vibrations below 60 cm^-1 counted as 60): 539.3 J/(mol K)
Rotational constants (GHz): 1.066, 0.212, 0.186